Bond strengths, calculated (gas phase, 298.15 K, from a machine-learned potential, ±0.6 kcal/mol)

**CCCC(=O)c1cccc(C(N)=O)c1**

bond: radicals formed | bond dissociation enthalpy (kcal/mol)
C-C: methyl radical, [CH3] + [CH2]CC(=O)c1cccc(C(N)=O)c1 | 89.7
C-C: ethyl radical, [CH2]C + [CH2]C(=O)c1cccc(C(N)=O)c1 | 83.7
C-C: [CH2]CC + NC(=O)c1cccc([C]=O)c1 | 85.0
C-C: CCC[C]=O + NC(=O)c1c[c]ccc1 | 98.4
C-C: CCCC(=O)c1c[c]ccc1 + N[C]=O | 100.8
C-N: CCCC(=O)c1cccc([C]=O)c1 + amino radical, [NH2] | 98.6
C-H: [CH2]CCC(=O)c1cccc(C(N)=O)c1 + hydrogen atom, [H] | 101.5
C-H: C[CH]CC(=O)c1cccc(C(N)=O)c1 + hydrogen atom, [H] | 98.8
C-H: CC[CH]C(=O)c1cccc(C(N)=O)c1 + hydrogen atom, [H] | 92.0
C-H: CCCC(=O)c1[c]ccc(C(N)=O)c1 + hydrogen atom, [H] | 112.0
C-H: CCCC(=O)c1c[c]cc(C(N)=O)c1 + hydrogen atom, [H] | 113.0
C-H: CCCC(=O)c1cc[c]c(C(N)=O)c1 + hydrogen atom, [H] | 111.1
N-H: CCCC(=O)c1cccc(C([NH])=O)c1 + hydrogen atom, [H] | 110.8
C-H: CCCC(=O)c1[c]c(C(N)=O)ccc1 + hydrogen atom, [H] | 110.6

**CCCC(=O)c1cccc(CC)c1**

C-C: methyl radical, [CH3] + [CH2]CC(=O)c1cccc(CC)c1 | 89.5
C-C: ethyl radical, [CH2]C + [CH2]C(=O)c1cccc(CC)c1 | 83.7
C-C: [CH2]CC + CCc1cccc([C]=O)c1 | 84.2
C-C: CCC[C]=O + CCc1c[c]ccc1 | 97.9
C-C: CCCC(=O)c1c[c]ccc1 + ethyl radical, [CH2]C | 102.4
C-C: [CH2]c1cccc(C(=O)CCC)c1 + methyl radical, [CH3] | 77.8
C-H: [CH2]CCC(=O)c1cccc(CC)c1 + hydrogen atom, [H] | 101.4
C-H: C[CH]CC(=O)c1cccc(CC)c1 + hydrogen atom, [H] | 98.9
C-H: CC[CH]C(=O)c1cccc(CC)c1 + hydrogen atom, [H] | 92.1
C-H: CCCC(=O)c1[c]ccc(CC)c1 + hydrogen atom, [H] | 112.0
C-H: CCCC(=O)c1c[c]cc(CC)c1 + hydrogen atom, [H] | 112.6
C-H: CCCC(=O)c1cc[c]c(CC)c1 + hydrogen atom, [H] | 112.6
C-H: C[CH]c1cccc(C(=O)CCC)c1 + hydrogen atom, [H] | 87.7
C-H: [CH2]Cc1cccc(C(=O)CCC)c1 + hydrogen atom, [H] | 101.7
C-H: CCCC(=O)c1[c]c(CC)ccc1 + hydrogen atom, [H] | 111.6

**CCCC(=O)c1cccc(CN)c1**

C-C: methyl radical, [CH3] + [CH2]CC(=O)c1cccc(CN)c1 | 89.5
C-C: ethyl radical, [CH2]C + [CH2]C(=O)c1cccc(CN)c1 | 83.7
C-C: [CH2]CC + NCc1cccc([C]=O)c1 | 84.2
C-C: CCC[C]=O + NCc1c[c]ccc1 | 98.1
C-C: CCCC(=O)c1c[c]ccc1 + [CH2]N | 95.5
C-N: [CH2]c1cccc(C(=O)CCC)c1 + amino radical, [NH2] | 73.5
C-H: [CH2]CCC(=O)c1cccc(CN)c1 + hydrogen atom, [H] | 101.4
C-H: C[CH]CC(=O)c1cccc(CN)c1 + hydrogen atom, [H] | 99.1
C-H: CC[CH]C(=O)c1cccc(CN)c1 + hydrogen atom, [H] | 92.1
C-H: CCCC(=O)c1[c]ccc(CN)c1 + hydrogen atom, [H] | 111.9
C-H: CCCC(=O)c1c[c]cc(CN)c1 + hydrogen atom, [H] | 112.5
C-H: CCCC(=O)c1cc[c]c(CN)c1 + hydrogen atom, [H] | 112.6
C-H: CCCC(=O)c1cccc([CH]N)c1 + hydrogen atom, [H] | 80.3
N-H: CCCC(=O)c1cccc(C[NH])c1 + hydrogen atom, [H] | 100.0
C-H: CCCC(=O)c1[c]c(CN)ccc1 + hydrogen atom, [H] | 111.8

**CCCC(=O)c1cccc(N)c1**

C-C: methyl radical, [CH3] + [CH2]CC(=O)c1cccc(N)c1 | 89.5
C-C: ethyl radical, [CH2]C + [CH2]C(=O)c1cccc(N)c1 | 83.6
C-C: [CH2]CC + Nc1cccc([C]=O)c1 | 84.3
C-C: CCC[C]=O + Nc1c[c]ccc1 | 98.1
C-N: CCCC(=O)c1c[c]ccc1 + amino radical, [NH2] | 104.5
C-H: [CH2]CCC(=O)c1cccc(N)c1 + hydrogen atom, [H] | 101.8
C-H: C[CH]CC(=O)c1cccc(N)c1 + hydrogen atom, [H] | 98.7
C-H: CC[CH]C(=O)c1cccc(N)c1 + hydrogen atom, [H] | 92.1
C-H: CCCC(=O)c1[c]ccc(N)c1 + hydrogen atom, [H] | 112.8
C-H: CCCC(=O)c1c[c]cc(N)c1 + hydrogen atom, [H] | 112.6
C-H: CCCC(=O)c1cc[c]c(N)c1 + hydrogen atom, [H] | 113.3
N-H: CCCC(=O)c1cccc([NH])c1 + hydrogen atom, [H] | 91.6
C-H: CCCC(=O)c1[c]c(N)ccc1 + hydrogen atom, [H] | 112.8